Bond lengths and angles of C#Cc1cc(C(=O)OC)nc(SC)n1, calculated (gas phase, atoms numbered as in the SMILES, hydrogens last)

bond	length (Å)
C1#C2	1.205
C2-C3	1.433
C3:C4	1.398
C4:C5	1.383
C5-C6	1.503
C6=O7	1.206
C6-O8	1.328
O8-C9	1.434
C5:N10	1.335
N10:C11	1.332
C11-S12	1.746
S12-C13	1.798
C11:N14	1.340
N14:C3	1.333
C1-H15	1.062
C4-H16	1.078
C9-H17	1.083
C9-H18	1.087
C9-H19	1.087
C13-H20	1.087
C13-H21	1.085
C13-H22	1.085

angle	value (degrees)
C1-C2-C3	178.3
C2-C3-C4	120.3
C2-C3-N14	117.5
C4-C3-N14	122.1
C3-C4-C5	116.1
C4-C5-C6	118.2
C4-C5-N10	123.1
C6-C5-N10	118.7
C5-C6-O7	122.4
C5-C6-O8	112.9
O7-C6-O8	124.7
C6-O8-C9	114.0
C5-N10-C11	115.6
N10-C11-S12	119.4